## Computed enthalpies of isomers (gas phase, 298.15 K)

### C8H13Cl2N (±0.2 kcal/mol)

isomer	enthalpy above the lowest of these (kcal/mol)
Cl[C@H]1CC[C@H]2CNCC[C@@]21Cl	2.1
Cl[C@H]1CC[C@@H]2CNCC[C@@]21Cl	1.6
Cl[C@H]1CC[C@H]2CNCC[C@]21Cl	0.0
Cl[C@H]1CC[C@@H]2CNCC[C@]21Cl	1.3

### C15H20O2 (±0.7 kcal/mol)

isomer	enthalpy above the lowest of these (kcal/mol)
CC(=O)O[C@@H]1CC[C@@H](c2ccc(C)cc2)CC1	0.0
C=C[C@H](COC)OC/C=C/c1ccc(C)cc1	69.8

### C7H13NO2 (±0.2 kcal/mol)

isomer	enthalpy above the lowest of these (kcal/mol)
C1C[C@H]2COCCO[C@@H]2N1	2.3
C1C[C@H]2COCCO[C@H]2N1	0.0

### C6H7BrF2 (±0.19 kcal/mol)

isomer	enthalpy above the lowest of these (kcal/mol)
FC(F)[C@H]1C[C@H]1/C=C/Br	1.8
FC(F)[C@H]1C[C@H]1/C=C\Br	1.1
FC(F)[C@H]1C[C@@H]1/C=C/Br	1.3
FC(F)[C@H]1C[C@@H]1/C=C\Br	0.0

### C12H20BN3O5S (±0.3 kcal/mol)

isomer	enthalpy above the lowest of these (kcal/mol)
CC[C@H](c1cnc([C@H](C)S)n1C(=O)O)[C@H]1NOC[C@@H]1B(O)O	4.6
CC[C@H](c1cnc([C@H](C)S)n1C(=O)O)[C@H]1NOC[C@H]1B(O)O	1.9
CC[C@H](c1cnc([C@H](C)S)n1C(=O)O)[C@@H]1NOC[C@H]1B(O)O	0.0
CC[C@H](c1cnc([C@H](C)S)n1C(=O)O)[C@@H]1NOC[C@@H]1B(O)O	0.5

### C13H21FN8O2 (±0.3 kcal/mol)

isomer	enthalpy above the lowest of these (kcal/mol)
CNC[C@](C)(CCN)Nc1ncnn1/C(F)=N/OCc1ccon1	0.0
CNC[C@](C)(CCN)Nc1ncnn1/C(F)=N\OCc1ccon1	1.0